## Computed reaction thermochemistry (isolated molecules, 298.15 K, ±0.03 eV)

reaction	type	reaction enthalpy (eV)	ΔG (eV)
NCCOC(=O)CC=O + C = CCC=O + NCCOC=O	exchange of groups with methane	0.322	0.207
NCCOC(=O)CC=O + ClCl = NC(Cl)COC(=O)CC=O + Cl	chlorination of a saturated carbon	-1.477	-1.466
NCCOC(=O)CCN + ClCl = NCCC(=O)OCC(N)Cl + Cl	chlorination of a saturated carbon	-1.415	-1.407
NCCOC(=O)CCN + C = CCC(=O)OCCN + CN	exchange of groups with methane	0.247	0.137
NCCOC(=O)CCc1ccccc1 + O[N+](=O)[O-] = NCCOC(=O)CCc1ccc([N+](=O)[O-])cc1 + O	nitration of the aromatic ring with nitric acid	-1.316	-1.237
NCCOC(=O)CCc1ccccc1 + ClCl = NC(Cl)COC(=O)CCc1ccccc1 + Cl	chlorination of a saturated carbon	-1.450	-1.424